## Geometry and vibrations (calculated, isolated molecules, Å, at the energy minimum)

### CN(C)c1ccnc(CN)n1, C7H12N4

Harmonic vibrations (cm^-1): 28, 71, 92, 110, 136, 162, 194, 243, 255, 293, 358, 416, 446, 538, 556, 596, 680, 742, 783, 819, 874, 917, 949, 995, 1001, 1022, 1089, 1132, 1136, 1142, 1164, 1187, 1222, 1248, 1291, 1325, 1361, 1392, 1420, 1445, 1450, 1468, 1484, 1490, 1502, 1513, 1522, 1556, 1602, 1639, 1679, 3009, 3020, 3039, 3090, 3112, 3114, 3146, 3170, 3171, 3235, 3498, 3575
Zero-point energy: 514 kJ/mol
Entropy at 298.15 K (vibrations below 60 cm^-1 counted as 60): 443.3 J/(mol K)
Rotational constants (GHz): 2.337, 0.696, 0.549

23
CN(C)c1ccnc(CN)n1
H 0.1632 -2.5203 -2.1660
H 0.1656 1.4251 2.2321
H -3.0912 1.0125 -2.5370
H -3.4231 -0.1073 0.1345
H -3.5114 -0.5162 -2.2590
H 1.3385 2.3347 1.2808
N 1.5175 0.2262 1.1941
C 0.6356 -0.2557 0.2795
N -0.5820 0.3049 0.2408
H 3.3856 0.1462 0.1959
C 0.9635 -1.3054 -0.6039
C 1.1995 1.4497 1.9075
N -1.2540 -1.1771 -1.5014
C -1.4587 -0.1868 -0.6359
H 1.8519 1.5221 2.7740
N -3.5656 0.4172 -1.8701
C 2.9050 -0.1777 1.1239
H 3.4365 0.2659 1.9603
H 2.9979 -1.2596 1.2036
H 1.9352 -1.7700 -0.6238
H -2.7442 1.4559 -0.2528
C -0.0271 -1.7180 -1.4641
C -2.8381 0.4337 -0.6131

### C=C[C@H](CO)c1cc(SC(C(F)(F)F)C(F)(F)F)nnc1O, C11H10F6N2O2S

Harmonic vibrations (cm^-1): 11, 18, 35, 42, 54, 71, 90, 104, 113, 133, 148, 183, 194, 200, 231, 252, 275, 298, 305, 316, 338, 353, 367, 398, 411, 428, 441, 510, 527, 538, 545, 558, 559, 565, 614, 632, 680, 687, 699, 741, 786, 830, 845, 850, 911, 914, 928, 956, 969, 1009, 1035, 1039, 1093, 1103, 1128, 1149, 1157, 1176, 1192, 1212, 1229, 1255, 1258, 1274, 1292, 1299, 1319, 1330, 1334, 1367, 1383, 1397, 1401, 1432, 1459, 1467, 1522, 1599, 1644, 1688, 3008, 3057, 3074, 3117, 3146, 3155, 3190, 3238, 3765, 3828
Zero-point energy: 565 kJ/mol
Entropy at 298.15 K (vibrations below 60 cm^-1 counted as 60): 636.7 J/(mol K)
Rotational constants (GHz): 0.527, 0.117, 0.114

32
C=C[C@H](CO)c1cc(SC(C(F)(F)F)C(F)(F)F)nnc1O
H 3.2612 -1.4269 3.2663
F -4.9128 -1.6905 -1.9852
H 2.6688 1.8742 1.4033
C -4.7863 0.4004 0.1208
C 3.1586 -0.6268 2.5481
F -4.4006 1.6590 0.3239
C -3.6358 -0.4042 -0.4708
C 1.4453 0.1547 -0.3708
S -2.3133 -0.5321 0.7499
C 0.3438 -0.1923 0.3625
C 2.8608 0.1226 0.1496
H 1.8296 1.2252 -3.3119
C -4.0438 -1.7832 -0.9800
H 3.1699 0.3832 2.9371
H 3.0049 -1.9292 0.9302
H 3.5083 -0.1653 -0.6819
H 4.8649 0.9740 1.5198
H 0.4399 -0.5560 1.3769
C 3.0201 -0.8928 1.2489
C -0.9227 -0.0797 -0.2453
N -0.0307 0.6845 -2.2106
F -5.8373 0.4278 -0.6958
F -4.6009 -2.5290 -0.0260
O 4.6578 1.6261 0.8463
H 3.1003 2.2161 -0.2724
F -5.1955 -0.0937 1.2907
H -3.2321 0.1501 -1.3204
O 2.2053 0.9622 -2.4621
F -2.9749 -2.4341 -1.4368
C 1.1683 0.6009 -1.6850
N -1.1007 0.3371 -1.4778
C 3.2797 1.5377 0.5587

### FCBBr, CH3BBrF

Harmonic vibrations (cm^-1): 141, 153, 493, 580, 688, 858, 904, 1094, 1172, 1261, 1365, 1447, 2678, 3011, 3050
Zero-point energy: 113 kJ/mol
Entropy at 298.15 K (vibrations below 60 cm^-1 counted as 60): 309.1 J/(mol K)
Rotational constants (GHz): 13.094, 2.278, 1.963

7
FCBBr
Br 1.8242 1.2866 -0.8130
C -0.2768 -0.4184 0.5071
H -1.1771 -0.0030 0.9728
B 0.1290 0.4693 -0.7070
H -0.6382 0.6433 -1.5934
F 0.6923 -0.5622 1.4857
H -0.5534 -1.4156 0.1478

### C[C@](O)(C#N)c1ccc(C#N)cc1, C10H8N2O

Harmonic vibrations (cm^-1): 34, 67, 108, 150, 175, 184, 236, 268, 300, 331, 358, 407, 416, 448, 481, 549, 554, 567, 602, 649, 656, 748, 789, 859, 862, 900, 969, 984, 999, 1040, 1066, 1122, 1131, 1193, 1203, 1223, 1266, 1315, 1341, 1364, 1415, 1438, 1489, 1498, 1546, 1612, 1660, 2284, 2286, 3058, 3150, 3154, 3194, 3202, 3214, 3216, 3813
Zero-point energy: 414 kJ/mol
Entropy at 298.15 K (vibrations below 60 cm^-1 counted as 60): 448.1 J/(mol K)
Rotational constants (GHz): 2.025, 0.436, 0.389

21
C[C@](O)(C#N)c1ccc(C#N)cc1
H 0.8473 -1.2793 -1.4936
H -1.9056 -1.1411 -1.8412
H 0.5753 1.2076 -2.4233
H -1.1942 1.0924 1.4300
C 1.5595 -1.4636 0.5182
N -3.3452 1.5490 -0.3225
C 0.4077 -0.1190 2.1661
C 2.2561 -1.5672 2.8641
C -0.2615 -0.0292 -0.1490
H -0.9429 2.0381 -2.8210
C -1.1017 0.5453 -1.2823
N 2.9520 -1.9913 3.6867
C 0.7315 -0.9552 -0.4696
O -1.4034 -0.4349 -2.2580
H 0.2851 0.1969 3.1914
H -0.0717 2.4404 -1.3238
C 1.3990 -1.0432 1.8401
C -0.4196 0.3839 1.1710
H 2.3283 -2.1820 0.2752
C -0.3339 1.6410 -2.0126
C -2.3621 1.1115 -0.7459